Arch cut from silicon carbide, C10H38Si10, heated, 1.5 ps at each temperature, calculated

| temperature (K) | bonds left from before heating | pieces | outcome |
| --- | --- | --- | --- |
| 300 | 100% | 1 | holds its shape |
| 700 | 100% | 1 | holds its shape |
| 1100 | 100% | 1 | bends but holds |
| 1600 | 100% | 1 | bends but holds |
| 2200 | 100% | 1 | holds its shape |


Dog cut from zinc sulfide, Zn17S17

Root-mean-square spreads of the atoms along three axes (Å): as cut 6.2 × 2.6 × 1.4, relaxed 4.1 × 2.0 × 1.6

Energy released: 31.1 eV, ±2%

As cut (Å):
Zn -8.07 0.00 2.71
S -6.71 -1.33 -4.00
S -6.70 -1.34 1.34
S -6.72 1.36 -1.33
Zn -5.35 -2.68 -2.67
Zn -5.40 0.01 -5.40
Zn -5.34 0.00 -0.02
Zn -5.41 2.67 -2.71
S -4.03 -1.37 -1.34
S -3.99 1.35 -4.02
S -4.03 1.37 1.34
Zn -2.67 0.03 2.69
Zn -2.69 2.71 -0.01
S -1.33 -1.32 1.31
S -1.36 1.33 -1.36
Zn -0.01 -0.00 0.02
S 1.33 1.34 1.37
Zn 2.70 0.02 2.68
Zn 2.68 2.65 0.01
S 4.06 -1.35 1.34
S 4.04 1.33 -1.37
Zn 5.37 -0.01 -0.02
S 6.71 -1.35 -1.38
S 6.73 1.35 -4.00
S 6.69 1.33 1.35
Zn 8.06 -2.72 -0.02
Zn 8.10 0.00 -2.68
Zn 8.05 0.02 2.68
Zn 8.08 2.67 -5.36
Zn 8.07 2.70 0.01
S 9.41 1.35 -1.37
S 9.40 1.34 4.01
Zn 10.77 0.00 5.37
S 12.11 1.41 6.71

Relaxed (Å):
Zn (-4.77, 1.83, -1.18); S (0.01, -2.21, 0.76); S (-6.12, 0.54, -0.17); S (-3.03, 3.00, -1.81); Zn (-1.58, -1.60, 2.25); Zn (-0.64, -1.57, -1.27); Zn (-4.60, 0.44, 1.42); Zn (-1.82, 1.04, -1.95); S (-3.68, -1.06, 2.85); S (-2.20, -0.97, -2.66); S (-3.44, 2.50, 2.14); Zn (-2.31, 0.86, 3.19); Zn (-2.19, 2.73, 0.33); S (-0.29, -0.01, 3.56); S (-0.24, 1.59, -0.21); Zn (0.54, 0.02, 1.44); S (2.83, 0.56, 0.93); Zn (4.52, -1.01, 1.02); Zn (1.88, 1.10, -1.16); S (5.30, -2.22, -0.67); S (1.57, -0.95, -2.35); Zn (3.55, -2.00, -2.11); S (4.69, -1.29, -4.05); S (3.06, 2.39, -2.69); S (5.49, -0.10, 2.93); Zn (6.02, -0.65, -2.28); Zn (3.22, 0.34, -3.61); Zn (7.52, 0.23, 2.22); Zn (5.04, 2.40, -1.63); Zn (4.69, 1.71, 1.68); S (5.76, 3.18, 0.42); S (9.17, 0.89, 1.08); Zn (7.60, 1.80, -0.19); S (6.98, 1.36, -2.35)


Heart cut from silicon, H42Si38, heated, 1.5 ps at each temperature

| temperature (K) | bonds left from before heating | pieces | outcome |
| --- | --- | --- | --- |
| 300 | 100% | 1 | holds its shape |
| 700 | 100% | 1 | holds its shape |
| 1100 | 100% | 1 | holds its shape |
| 1600 | 100% | 1 | holds its shape |
| 2200 | 100% | 1 | holds its shape |